# Enthalpies of homolysis of CC(=O)CC1CC1C=CB(O)O, computed (gas phase, 298.15 K, ±2 kJ/mol)

| bond | radicals formed | enthalpy of homolysis (kJ/mol) |
| --- | --- | --- |
| C-C | methyl radical, [CH3] + O=[C]CC1CC1C=CB(O)O | 362.8 |
| C-C | acetyl radical, C[C]=O + [CH2]C1CC1C=CB(O)O | 341.7 |
| C-C | [CH2]C(C)=O + OB(O)C=CC1[CH]C1 | 397.9 |
| C-C | CC(=O)CC1[CH]C1 + [CH]=CB(O)O | 467.3 |
| C-B | [CH]=CC1CC1CC(C)=O + O[B]O | 498.8 |
| B-O | CC(=O)CC1CC1C=C[B]O + hydroxyl radical, [OH] | 622.3 |
| C-H | [CH2]C(=O)CC1CC1C=CB(O)O + hydrogen atom, [H] | 409.0 |
| C-H | CC(=O)[CH]C1CC1C=CB(O)O + hydrogen atom, [H] | 378.6 |
| C-H | CC(=O)C[C]1CC1C=CB(O)O + hydrogen atom, [H] | 444.4 |
| C-H | CC(=O)CC1[CH]C1C=CB(O)O + hydrogen atom, [H] | 454.8 |
| C-H | CC(=O)CC1C[C]1C=CB(O)O + hydrogen atom, [H] | 398.9 |
| C-H | CC(=O)CC1CC1[C]=CB(O)O + hydrogen atom, [H] | 437.0 |
| C-H | CC(=O)CC1CC1C=[C]B(O)O + hydrogen atom, [H] | 438.0 |
| O-H | CC(=O)CC1CC1C=CB([O])O + hydrogen atom, [H] | 481.1 |